## Isomers (computed, gas phase, 298.15 K)

### C13H26BrN3OS (±1.2 kJ/mol)

isomer,enthalpy above the lowest of these (kJ/mol)
CC(C)O[C@@H]1C[C@@H](N)[C@@H]2N(C)C[C@H](N)CS[C@@]2(Br)C1,0.0
CC(C)O[C@@H]1C[C@@H](N)[C@H]2N(C)C[C@@H](N)CS[C@@]2(Br)C1,11.1
CC(C)O[C@@H]1C[C@H](N)[C@@H]2N(C)C[C@H](N)CS[C@@]2(Br)C1,11.1
CC(C)O[C@@H]1C[C@H](N)[C@@H]2N(C)C[C@@H](N)CS[C@@]2(Br)C1,26.7

### C3H7NO4S (±0.8 kJ/mol)

isomer,enthalpy above the lowest of these (kJ/mol)
C[S@@](=O)[C@H](O)C[N+](=O)[O-],0.0
C[S@@](=O)[C@@H](O)C[N+](=O)[O-],7.5

### C9H8N4O3 (±3 kJ/mol)

isomer,enthalpy above the lowest of these (kJ/mol)
N/C(=C\c1cc[nH]n1)c1nc(C(=O)O)co1,0.0
O=C(O)[C@@H](Cc1ncno1)c1cnccn1,50.7
CC(=O)Nc1nc2ccc([N+](=O)[O-])cc2[nH]1,101.9
CC(=O)Nc1ccc2nc([N+](=O)[O-])[nH]c2c1,160.1
COc1ccccc1OC(=O)n1ncnn1,167.5

### C7H12N2O3 (±2 kJ/mol)

isomer,enthalpy above the lowest of these (kJ/mol)
C=C[C@@H](N)C(=O)OCNC(C)=O,0.0
C=CCOC(=O)[C@@H](N)NC(C)=O,10.5
NC(=O)[C@@H](N)C(=O)OCC1CC1,17.9
NC(=O)COC(=O)[C@@H](N)C1CC1,23.8
C=C(C)[C@@H](NNC(C)=O)C(=O)O,51.5

### C13H19BrN4O3S2 (±4 kJ/mol)

isomer,enthalpy above the lowest of these (kJ/mol)
CN(C)c1ncncc1S(=O)(=O)CC[C@@H]1C[C@@H]2S[C@H](Br)N[C@@H]2O1,0.0
C=C[C@@]1(S)CO[C@@H](CCCc2nnon2)[C@@H]2N[C@H](SC)O[C@@]21Br,255.8

### C17H22FNO (±1.3 kJ/mol)

isomer,enthalpy above the lowest of these (kJ/mol)
CCO[C@@H]1CC[C@@H]2C[C@]2(/C=C/c2cccc(N)c2)[C@@H]1F,0.0
CCO[C@@H]1CC[C@H]2C[C@@]2(/C=C/c2cccc(N)c2)[C@@H]1F,3.1
CCO[C@@H]1CC[C@H]2C[C@@]2(/C=C\c2cccc(N)c2)[C@@H]1F,16.0
CCO[C@@H]1CC[C@@H]2C[C@@]2(/C=C/c2cccc(N)c2)[C@@H]1F,127.2

### C12H17F3N4 (±3 kJ/mol)

isomer,enthalpy above the lowest of these (kJ/mol)
C[C@@H](c1nncc(C(F)(F)F)n1)[C@@H]1CCC[C@H](N)C1,0.0
CC/C(=C\c1cnc(C(F)(F)F)c(N(C)C)n1)CN,21.1

### C11H17ClN4O2 (±1.2 kJ/mol)

isomer,enthalpy above the lowest of these (kJ/mol)
CO[C@H]1C[C@@](NC(=O)c2cnc(Cl)[nH]2)(N(C)C)C1,0.0
CO[C@H]1C[C@](NC(=O)c2cnc(Cl)[nH]2)(N(C)C)C1,1.2